## Effects of one substituent (calculated, gas phase, 298.15 K, ±0.02 eV)

### Bond dissociation enthalpy

| substituent | molecule | product | bond dissociation enthalpy (eV) |
| --- | --- | --- | --- |
| nitro | CC(=O)NCC(C)(C)[N+](=O)[O-] | C[C](CNC(C)=O)[N+](=O)[O-] + [CH3] | 3.744 |
| trifluoromethyl | CC(=O)NCC(C)(C)C(F)(F)F | C[C](CNC(C)=O)C(F)(F)F + [CH3] | 3.911 |
| hydroxy | CC(=O)NCC(C)(C)O | C[C](O)CNC(C)=O + [CH3] | 3.671 |
| cyano | CC(=O)NCC(C)(C)C#N | C[C](C#N)CNC(C)=O + [CH3] | 3.566 |
| cyclopropyl | CC(=O)NCC(C)(C)C1CC1 | C[C](CNC(C)=O)C1CC1 + [CH3] | 3.740 |
| ethyl | CCC(C)(C)CNC(C)=O | CC[C](C)CNC(C)=O + [CH3] | 3.826 |
| benzyl | CC(=O)NCC(C)(C)Cc1ccccc1 | C[C](CNC(C)=O)Cc1ccccc1 + [CH3] | 3.748 |
| aminomethyl | CC(=O)NCC(C)(C)CN | C[C](CN)CNC(C)=O + [CH3] | 3.839 |
| vinyl | C=CC(C)(C)CNC(C)=O | C=C[C](C)CNC(C)=O + [CH3] | 3.244 |
| acetyl | CC(=O)NCC(C)(C)C(C)=O | C[C](CNC(C)=O)C(C)=O + [CH3] | 3.457 |
| methylsulfonyl | CC(=O)NCC(C)(C)S(C)(=O)=O | C[C](CNC(C)=O)S(C)(=O)=O + [CH3] | 3.860 |
| bromo | CC(=O)NCC(C)(C)Br | C[C](Br)CNC(C)=O + [CH3] | 3.908 |

| substituent | molecule | product | bond dissociation enthalpy (eV) |
| --- | --- | --- | --- |
| carboxy | O=C(O)CCc1cccc(F)c1 | O=C(O)CCc1[c]ccc(F)c1 + [H] | 4.914 |
| acetoxy | CC(=O)OCCc1cccc(F)c1 | CC(=O)OCCc1[c]ccc(F)c1 + [H] | 4.930 |
| phenyl | Fc1cccc(CCc2ccccc2)c1 | Fc1cc[c]c(CCc2ccccc2)c1 + [H] | 4.920 |
| vinyl | C=CCCc1cccc(F)c1 | C=CCCc1[c]ccc(F)c1 + [H] | 4.922 |
| isopropyl | CC(C)CCc1cccc(F)c1 | CC(C)CCc1[c]ccc(F)c1 + [H] | 4.919 |
| ethyl | CCCCc1cccc(F)c1 | CCCCc1[c]ccc(F)c1 + [H] | 4.922 |
| acetamido | CC(=O)NCCc1cccc(F)c1 | CC(=O)NCCc1[c]ccc(F)c1 + [H] | 4.919 |
| hydroxymethyl | OCCCc1cccc(F)c1 | OCCCc1[c]ccc(F)c1 + [H] | 4.933 |
| acetyl | CC(=O)CCc1cccc(F)c1 | CC(=O)CCc1[c]ccc(F)c1 + [H] | 4.912 |
| cyano | N#CCCc1cccc(F)c1 | N#CCCc1[c]ccc(F)c1 + [H] | 4.929 |
| cyclopropyl | Fc1cccc(CCC2CC2)c1 | Fc1cc[c]c(CCC2CC2)c1 + [H] | 4.920 |
| dimethylamino | CN(C)CCc1cccc(F)c1 | CN(C)CCc1[c]ccc(F)c1 + [H] | 4.925 |

### Deprotonation enthalpy

| substituent | molecule | product | deprotonation enthalpy (eV) |
| --- | --- | --- | --- |
| formyl | NC(N)C(=O)OCC=O | [NH-]C(N)C(=O)OCC=O | 16.217 |
| isopropyl | CC(C)COC(=O)C(N)N | CC(C)COC(=O)C([NH-])N | 16.484 |
| dimethylamino | CN(C)COC(=O)C(N)N | CN(C)COC(=O)C([NH-])N | 16.484 |
| methyl | CCOC(=O)C(N)N | CCOC(=O)C([NH-])N | 16.520 |
| acetyl | CC(=O)COC(=O)C(N)N | CC(=O)COC(=O)C([NH-])N | 16.104 |
| tert-butyl | CC(C)(C)COC(=O)C(N)N | CC(C)(C)COC(=O)C([NH-])N | 16.441 |
| hydroxy | NC(N)C(=O)OCO | [NH-]C(N)C(=O)OCO | 16.305 |
| acetamido | CC(=O)NCOC(=O)C(N)N | CC(=O)NCOC(=O)C([NH-])N | 15.844 |
| cyano | N#CCOC(=O)C(N)N | N#CCOC(=O)C([NH-])N | 16.120 |
| cyclopropyl | NC(N)C(=O)OCC1CC1 | [NH-]C(N)C(=O)OCC1CC1 | 16.470 |
| H | COC(=O)C(N)N | COC(=O)C([NH-])N | 16.526 |
| methoxy | COCOC(=O)C(N)N | COCOC(=O)C([NH-])N | 16.326 |